Computed bonds broken and formed (isolated molecules, 298.15 K, bond dissociation enthalpies in kJ/mol, machine-learned potential, ±2 kJ/mol):

N#Cc1ccc(C=[O+][O-])cc1 + CCl -> C + N#Cc1ccc(C=[O+][O-])cc1Cl
Broken: H-C in N#Cc1ccc(C=[O+][O-])cc1 480, C-Cl in CCl 350
Formed: H-C in C 438, C-Cl in N#Cc1ccc(C=[O+][O-])cc1Cl 397
ΔH = 830 - 835 = -5 kJ/mol